Calculated isomers (gas phase, 298.15 K, machine-learned potential, ±0.2 kcal/mol):

C14H16O2S

isomer: ΔH relative to the lowest isomer listed (kcal/mol)
O[C@@H](Cc1ccccc1)[C@@H](O)Cc1cccs1: 0.1
O[C@H](Cc1ccccc1)[C@@H](O)Cc1cccs1: 0.0

C10H9FO2

O=C1OC[C@@H](F)[C@H]1c1ccccc1: 0.6
O=C1OC[C@@H](F)[C@@H]1c1ccccc1: 0.0

C6H9F

C=C[C@@H]1C[C@@H]1CF: 1.0
C=C[C@@H]1C[C@H]1CF: 0.0

C17H25N3O

CO[C@@H]1CC[C@]2(NN)C[C@@H](/C=N\c3cccc(C)c3)[C@H]2C1: 9.9
CO[C@@H]1CC[C@]2(NN)C[C@H](/C=N/c3cccc(C)c3)[C@H]2C1: 6.3
CO[C@@H]1CC[C@@]2(NN)C[C@H](/C=N\c3cccc(C)c3)[C@@H]2C1: 9.3
CO[C@@H]1CC[C@]2(NN)C[C@@H](/C=N\c3cccc(C)c3)[C@@H]2C1: 0.0